## Conformers of CCNc1cccc(C(N)=O)c1, computed (gas phase, atoms numbered as in the SMILES, hydrogens last, ±0.1 kcal/mol)

conformer,shape,relative energy (kcal/mol)
1,C1-C2-N3-C4 -174°; C2-N3-C4-C5 165°; C7-C8-C9-N10 19°; C8-C9-N10-H22 171°,0.00
2,C1-C2-N3-C4 -173°; C2-N3-C4-C5 -18°; C7-C8-C9-N10 -20°; C8-C9-N10-H22 -21°,0.08
3,C1-C2-N3-C4 -67°; C2-N3-C4-C5 162°; C7-C8-C9-N10 -18°; C8-C9-N10-H22 -172°,0.51
4,C1-C2-N3-C4 -66°; C2-N3-C4-C5 -23°; C7-C8-C9-N10 -21°; C8-C9-N10-H22 -21°,0.57
5,C1-C2-N3-C4 173°; C2-N3-C4-C5 -164°; C7-C8-C9-N10 -158°; C8-C9-N10-H22 23°,0.70